# Conformers, computed (gas phase, atoms numbered as in the SMILES, hydrogens last, ±0.1 kcal/mol)

## CO[C@H]1C[C@@H]1/C=C\c1ccc(Cl)cc1

conformer: shape | energy above the lowest (kcal/mol)
1: C1-O2-C3-C4 84°; C4-C5-C6-C7 176°; C6-C7-C8-C9 -151° | 0.00
2: C1-O2-C3-C4 86°; C4-C5-C6-C7 -117°; C6-C7-C8-C9 -30° | 0.53
3: C1-O2-C3-C4 84°; C4-C5-C6-C7 -125°; C6-C7-C8-C9 -21° | 0.54
4: C1-O2-C3-C4 82°; C4-C5-C6-C7 46°; C6-C7-C8-C9 34° | 1.25
5: C1-O2-C3-C4 -153°; C4-C5-C6-C7 -135°; C6-C7-C8-C9 -59° | 2.42

## CO[C@H]1C[C@H]1/C=C/c1cccs1

1: C1-O2-C3-C4 -154°; C4-C5-C6-C7 -145°; C6-C7-C8-C9 -179° | 0.00
2: C1-O2-C3-C4 -154°; C4-C5-C6-C7 -144°; C6-C7-C8-C9 6° | 1.09
3: C1-O2-C3-C4 -154°; C4-C5-C6-C7 -144°; C6-C7-C8-C9 -3° | 1.10

## CO[C@H]1C[C@H]1/C=C\c1cccs1

1: C1-O2-C3-C4 -155°; C4-C5-C6-C7 -153°; C6-C7-C8-C9 171° | 0.00
2: C1-O2-C3-C4 -154°; C4-C5-C6-C7 -167°; C6-C7-C8-C9 -30° | 0.48
3: C1-O2-C3-C4 -154°; C4-C5-C6-C7 -171°; C6-C7-C8-C9 -26° | 0.49
4: C1-O2-C3-C4 80°; C4-C5-C6-C7 -112°; C6-C7-C8-C9 23° | 1.17
5: C1-O2-C3-C4 83°; C4-C5-C6-C7 -159°; C6-C7-C8-C9 -35° | 1.64

## CO[C@H]1C[C@@H]1/C=C\c1cccs1

1: C1-O2-C3-C4 -152°; C4-C5-C6-C7 160°; C6-C7-C8-C9 -172° | 0.00
2: C1-O2-C3-C4 84°; C4-C5-C6-C7 -175°; C6-C7-C8-C9 22° | 0.80
3: C1-O2-C3-C4 -150°; C4-C5-C6-C7 131°; C6-C7-C8-C9 -34° | 0.83
4: C1-O2-C3-C4 85°; C4-C5-C6-C7 -128°; C6-C7-C8-C9 -15° | 1.24
5: C1-O2-C3-C4 -151°; C4-C5-C6-C7 61°; C6-C7-C8-C9 18° | 2.17

## CO/C=C/[C@H]1C[C@H]1Br

1: C1-O2-C3-C4 1°; C3-C4-C5-C6 35° | 0.00
2: C1-O2-C3-C4 160°; C3-C4-C5-C6 30° | 2.38
3: C1-O2-C3-C4 179°; C3-C4-C5-C6 32° | 2.44

## CO/C=C\[C@H]1C[C@@H]1Br

1: C1-O2-C3-C4 166°; C3-C4-C5-C6 -34° | 0.00
2: C1-O2-C3-C4 -173°; C3-C4-C5-C6 -36° | 0.01
3: C1-O2-C3-C4 177°; C3-C4-C5-C6 -117° | 0.37
4: C1-O2-C3-C4 -177°; C3-C4-C5-C6 37° | 0.42